Calculated reaction energies (isolated molecules, 298.15 K, ±0.6 kcal/mol):

| reaction | type | ΔH (kcal/mol) |
| --- | --- | --- |
| C=CC(=O)OC(C)C + Cl (hydrogen chloride) → CC(C)OC(=O)CCCl | reverse of the loss of hydrogen chloride | -14.1 |
| CC(C)OC(=O)CCO + Cl (hydrogen chloride) → CC(C)OC(=O)CCCl + O (water) | reverse of the exchange of chlorine for hydroxyl | -3.4 |
| CC(C)O (2-propanol) + O=C(O)CCCl → CC(C)OC(=O)CCCl + O (water) | reverse of the hydrolysis of the C(=O)-O bond | -4.8 |
| CC(C)OC(=O)CC(Cl)Cl + Cl (hydrogen chloride) → CC(C)OC(=O)CCCl + ClCl (chlorine) | reverse of the chlorination of a saturated carbon | 26.6 |